# Effects of one substituent (computed, gas phase, 298.15 K, machine-learned potential, ±1.8 kJ/mol)

## Bond dissociation enthalpy

substituent: molecule | product | bond dissociation enthalpy (kJ/mol)
dimethylamino: CN(C)CNC(=O)CP(C)(C)=O | CN(C)CN[C]=O + [CH2]P(C)(C)=O | 385.2
bromo: CP(C)(=O)CC(=O)NCBr | [CH2]P(C)(C)=O + O=[C]NCBr | 396.5
hydroxymethyl: CP(C)(=O)CC(=O)NCCO | [CH2]P(C)(C)=O + O=[C]NCCO | 400.2
vinyl: C=CCNC(=O)CP(C)(C)=O | C=CCN[C]=O + [CH2]P(C)(C)=O | 385.2
methyl: CCNC(=O)CP(C)(C)=O | CCN[C]=O + [CH2]P(C)(C)=O | 386.1
H: CNC(=O)CP(C)(C)=O | CN[C]=O + [CH2]P(C)(C)=O | 385.4
mercapto: CP(C)(=O)CC(=O)NCS | [CH2]P(C)(C)=O + O=[C]NCS | 393.8
nitro: CP(C)(=O)CC(=O)NC[N+](=O)[O-] | [CH2]P(C)(C)=O + O=[C]NC[N+](=O)[O-] | 405.3

fluoromethyl: O=C=NCCF | [N]=C=O + [CH2]CF | 385.0
2-hydroxyethyl: O=C=NCCCO | [N]=C=O + [CH2]CCO | 389.8
carbamoyl: NC(=O)CN=C=O | [CH2]C(N)=O + [N]=C=O | 367.7
fluoro: O=C=NCF | [N]=C=O + [CH2]F | 395.2
cyanomethyl: N#CCCN=C=O | [CH2]CC#N + [N]=C=O | 380.9
bromo: O=C=NCBr | [N]=C=O + [CH2]Br | 362.0
dimethylamino: CN(C)CN=C=O | [CH2]N(C)C + [N]=C=O | 361.8
methylsulfinyl: CS(=O)CN=C=O | [CH2]S(C)=O + [N]=C=O | 380.9
2-furyl: O=C=NCc1ccco1 | [N]=C=O + [CH2]c1ccco1 | 313.0
hydroxy: O=C=NCO | [N]=C=O + [CH2]O | 376.5
4-methoxyphenyl: COc1ccc(CN=C=O)cc1 | [CH2]c1ccc(OC)cc1 + [N]=C=O | 329.1
4-pyridyl: O=C=NCc1ccncc1 | [N]=C=O + [CH2]c1ccncc1 | 327.8

## Deprotonation enthalpy

substituent: molecule | product | deprotonation enthalpy (kJ/mol)
acetyl: CCCCC(C)=O | CCC[CH-]C(C)=O | 1533.9
formyl: CCCCC=O | CCC[CH-]C=O | 1521.9
carboxy: CCCCC(=O)O | CCC[CH-]C(=O)O | 1542.1
methylsulfonyl: CCCCS(C)(=O)=O | CCC[CH-]S(C)(=O)=O | 1543.2
cyano: CCCCC#N | CCC[CH-]C#N | 1569.7
nitro: CCCC[N+](=O)[O-] | CCC[CH-][N+](=O)[O-] | 1489.6
carbamoyl: CCCCC(N)=O | CCC[CH-]C(N)=O | 1567.8
methoxycarbonyl: CCCCC(=O)OC | CCC[CH-]C(=O)OC | 1554.0